Computed effects of one substituent (isolated molecules, 298.15 K, from a machine-learned potential, ±2 kJ/mol)

Bond dissociation enthalpy:

{"substituent": "isopropyl", "molecule": "C#CCCc1cccc(C(C)C)c1", "product": "C#CCCc1[c]ccc(C(C)C)c1 + [H]", "bond_dissociation_enthalpy_kj_per_mol": 471.2}
{"substituent": "hydroxymethyl", "molecule": "C#CCCc1cccc(CO)c1", "product": "C#CCCc1[c]ccc(CO)c1 + [H]", "bond_dissociation_enthalpy_kj_per_mol": 471.4}
{"substituent": "carboxy", "molecule": "C#CCCc1cccc(C(=O)O)c1", "product": "C#CCCc1[c]ccc(C(=O)O)c1 + [H]", "bond_dissociation_enthalpy_kj_per_mol": 471.6}
{"substituent": "methoxycarbonyl", "molecule": "C#CCCc1cccc(C(=O)OC)c1", "product": "C#CCCc1[c]ccc(C(=O)OC)c1 + [H]", "bond_dissociation_enthalpy_kj_per_mol": 471.9}
{"substituent": "ethynyl", "molecule": "C#CCCc1cccc(C#C)c1", "product": "C#CCCc1[c]ccc(C#C)c1 + [H]", "bond_dissociation_enthalpy_kj_per_mol": 472.2}
{"substituent": "methyl", "molecule": "C#CCCc1cccc(C)c1", "product": "C#CCCc1[c]ccc(C)c1 + [H]", "bond_dissociation_enthalpy_kj_per_mol": 472.2}
{"substituent": "vinyl", "molecule": "C#CCCc1cccc(C=C)c1", "product": "C#CCCc1[c]ccc(C=C)c1 + [H]", "bond_dissociation_enthalpy_kj_per_mol": 472.5}
{"substituent": "nitro", "molecule": "C#CCCc1cccc([N+](=O)[O-])c1", "product": "C#CCCc1[c]ccc([N+](=O)[O-])c1 + [H]", "bond_dissociation_enthalpy_kj_per_mol": 473.2}
{"substituent": "bromo", "molecule": "C#CCCc1cccc(Br)c1", "product": "C#CCCc1[c]ccc(Br)c1 + [H]", "bond_dissociation_enthalpy_kj_per_mol": 473.2}
{"substituent": "methylthio", "molecule": "C#CCCc1cccc(SC)c1", "product": "C#CCCc1[c]ccc(SC)c1 + [H]", "bond_dissociation_enthalpy_kj_per_mol": 473.3}
{"substituent": "mercapto", "molecule": "C#CCCc1cccc(S)c1", "product": "C#CCCc1[c]ccc(S)c1 + [H]", "bond_dissociation_enthalpy_kj_per_mol": 474.2}
{"substituent": "methoxy", "molecule": "C#CCCc1cccc(OC)c1", "product": "C#CCCc1[c]ccc(OC)c1 + [H]", "bond_dissociation_enthalpy_kj_per_mol": 475.2}
{"substituent": "fluoro", "molecule": "C#CCCc1cccc(F)c1", "product": "C#CCCc1[c]ccc(F)c1 + [H]", "bond_dissociation_enthalpy_kj_per_mol": 475.4}
{"substituent": "hydroxy", "molecule": "C#CCCc1cccc(O)c1", "product": "C#CCCc1[c]ccc(O)c1 + [H]", "bond_dissociation_enthalpy_kj_per_mol": 475.8}
{"substituent": "dimethylamino", "molecule": "C#CCCc1cccc(N(C)C)c1", "product": "C#CCCc1[c]ccc(N(C)C)c1 + [H]", "bond_dissociation_enthalpy_kj_per_mol": 475.8}

{"substituent": "dimethylphosphino", "molecule": "COc1ccc(P(C)C)[nH]1", "product": "COc1c[c]c(P(C)C)[nH]1 + [H]", "bond_dissociation_enthalpy_kj_per_mol": 495.6}
{"substituent": "2-oxopropyl", "molecule": "COc1ccc(CC(C)=O)[nH]1", "product": "COc1c[c]c(CC(C)=O)[nH]1 + [H]", "bond_dissociation_enthalpy_kj_per_mol": 497.8}
{"substituent": "dimethylamino", "molecule": "COc1ccc(N(C)C)[nH]1", "product": "COc1c[c]c(N(C)C)[nH]1 + [H]", "bond_dissociation_enthalpy_kj_per_mol": 497.9}
{"substituent": "isopropyl", "molecule": "COc1ccc(C(C)C)[nH]1", "product": "COc1c[c]c(C(C)C)[nH]1 + [H]", "bond_dissociation_enthalpy_kj_per_mol": 498.0}
{"substituent": "H", "molecule": "COc1ccc[nH]1", "product": "COc1c[c]c[nH]1 + [H]", "bond_dissociation_enthalpy_kj_per_mol": 498.3}
{"substituent": "2-thienyl", "molecule": "COc1ccc(-c2cccs2)[nH]1", "product": "COc1c[c]c(-c2cccs2)[nH]1 + [H]", "bond_dissociation_enthalpy_kj_per_mol": 499.3}
{"substituent": "chloromethyl", "molecule": "COc1ccc(CCl)[nH]1", "product": "COc1c[c]c(CCl)[nH]1 + [H]", "bond_dissociation_enthalpy_kj_per_mol": 499.3}
{"substituent": "formyl", "molecule": "COc1ccc(C=O)[nH]1", "product": "COc1c[c]c(C=O)[nH]1 + [H]", "bond_dissociation_enthalpy_kj_per_mol": 500.0}
{"substituent": "hydroxy", "molecule": "COc1ccc(O)[nH]1", "product": "COc1c[c]c(O)[nH]1 + [H]", "bond_dissociation_enthalpy_kj_per_mol": 500.4}
{"substituent": "methoxycarbonyl", "molecule": "COC(=O)c1ccc(OC)[nH]1", "product": "COC(=O)c1[c]cc(OC)[nH]1 + [H]", "bond_dissociation_enthalpy_kj_per_mol": 501.8}
{"substituent": "methoxy", "molecule": "COc1ccc(OC)[nH]1", "product": "COc1[c]cc(OC)[nH]1 + [H]", "bond_dissociation_enthalpy_kj_per_mol": 502.3}
{"substituent": "trifluoromethyl", "molecule": "COc1ccc(C(F)(F)F)[nH]1", "product": "COc1c[c]c(C(F)(F)F)[nH]1 + [H]", "bond_dissociation_enthalpy_kj_per_mol": 502.5}
{"substituent": "cyano", "molecule": "COc1ccc(C#N)[nH]1", "product": "COc1c[c]c(C#N)[nH]1 + [H]", "bond_dissociation_enthalpy_kj_per_mol": 503.3}
{"substituent": "bromo", "molecule": "COc1ccc(Br)[nH]1", "product": "COc1c[c]c(Br)[nH]1 + [H]", "bond_dissociation_enthalpy_kj_per_mol": 503.5}
{"substituent": "methylsulfonyl", "molecule": "COc1ccc(S(C)(=O)=O)[nH]1", "product": "COc1c[c]c(S(C)(=O)=O)[nH]1 + [H]", "bond_dissociation_enthalpy_kj_per_mol": 503.8}
{"substituent": "nitro", "molecule": "COc1ccc([N+](=O)[O-])[nH]1", "product": "COc1c[c]c([N+](=O)[O-])[nH]1 + [H]", "bond_dissociation_enthalpy_kj_per_mol": 508.1}

Proton affinity:

{"substituent": "cyano", "molecule": "CS(=O)(=O)NCC#N", "product": "CS(=O)(=[OH+])NCC#N", "proton_affinity_kj_per_mol": 777.8}
{"substituent": "fluoro", "molecule": "CS(=O)(=O)NCF", "product": "CS(=O)(=[OH+])NCF", "proton_affinity_kj_per_mol": 780.0}
{"substituent": "chloro", "molecule": "CS(=O)(=O)NCCl", "product": "CS(=O)(=[OH+])NCCl", "proton_affinity_kj_per_mol": 785.7}
{"substituent": "mercapto", "molecule": "CS(=O)(=O)NCS", "product": "CS(=O)(=[OH+])NCS", "proton_affinity_kj_per_mol": 786.2}
{"substituent": "nitro", "molecule": "CS(=O)(=O)NC[N+](=O)[O-]", "product": "CS(=O)(=[OH+])NC[N+](=O)[O-]", "proton_affinity_kj_per_mol": 786.8}
{"substituent": "trifluoromethyl", "molecule": "CS(=O)(=O)NCC(F)(F)F", "product": "CS(=O)(=[OH+])NCC(F)(F)F", "proton_affinity_kj_per_mol": 787.4}
{"substituent": "bromo", "molecule": "CS(=O)(=O)NCBr", "product": "CS(=O)(=[OH+])NCBr", "proton_affinity_kj_per_mol": 787.6}
{"substituent": "H", "molecule": "CNS(C)(=O)=O", "product": "CNS(C)(=O)=[OH+]", "proton_affinity_kj_per_mol": 800.5}
{"substituent": "hydroxy", "molecule": "CS(=O)(=O)NCO", "product": "CS(=O)(=[OH+])NCO", "proton_affinity_kj_per_mol": 806.2}
{"substituent": "ethynyl", "molecule": "C#CCNS(C)(=O)=O", "product": "C#CCNS(C)(=O)=[OH+]", "proton_affinity_kj_per_mol": 809.2}
{"substituent": "methyl", "molecule": "CCNS(C)(=O)=O", "product": "CCNS(C)(=O)=[OH+]", "proton_affinity_kj_per_mol": 809.3}
{"substituent": "ethyl", "molecule": "CCCNS(C)(=O)=O", "product": "CCCNS(C)(=O)=[OH+]", "proton_affinity_kj_per_mol": 817.0}
{"substituent": "vinyl", "molecule": "C=CCNS(C)(=O)=O", "product": "C=CCNS(C)(=O)=[OH+]", "proton_affinity_kj_per_mol": 819.2}
{"substituent": "methylthio", "molecule": "CSCNS(C)(=O)=O", "product": "CSCNS(C)(=O)=[OH+]", "proton_affinity_kj_per_mol": 819.5}
{"substituent": "isopropyl", "molecule": "CC(C)CNS(C)(=O)=O", "product": "CC(C)CNS(C)(=O)=[OH+]", "proton_affinity_kj_per_mol": 821.6}
{"substituent": "cyclopropyl", "molecule": "CS(=O)(=O)NCC1CC1", "product": "CS(=O)(=[OH+])NCC1CC1", "proton_affinity_kj_per_mol": 822.1}
{"substituent": "tert-butyl", "molecule": "CC(C)(C)CNS(C)(=O)=O", "product": "CC(C)(C)CNS(C)(=O)=[OH+]", "proton_affinity_kj_per_mol": 826.4}
{"substituent": "methoxy", "molecule": "COCNS(C)(=O)=O", "product": "COCNS(C)(=O)=[OH+]", "proton_affinity_kj_per_mol": 828.8}
{"substituent": "methylsulfonyl", "molecule": "CS(=O)(=O)CNS(C)(=O)=O", "product": "CS(=O)(=O)CNS(C)(=O)=[OH+]", "proton_affinity_kj_per_mol": 830.5}
{"substituent": "phenyl", "molecule": "CS(=O)(=O)NCc1ccccc1", "product": "CS(=O)(=[OH+])NCc1ccccc1", "proton_affinity_kj_per_mol": 830.5}
{"substituent": "formyl", "molecule": "CS(=O)(=O)NCC=O", "product": "CS(=O)(=[OH+])NCC=O", "proton_affinity_kj_per_mol": 831.3}
{"substituent": "acetoxy", "molecule": "CC(=O)OCNS(C)(=O)=O", "product": "CC(=O)OCNS(C)(=O)=[OH+]", "proton_affinity_kj_per_mol": 834.9}
{"substituent": "carboxy", "molecule": "CS(=O)(=O)NCC(=O)O", "product": "CS(=O)(=[OH+])NCC(=O)O", "proton_affinity_kj_per_mol": 837.4}
{"substituent": "acetyl", "molecule": "CC(=O)CNS(C)(=O)=O", "product": "CC(=O)CNS(C)(=O)=[OH+]", "proton_affinity_kj_per_mol": 849.0}
{"substituent": "benzyl", "molecule": "CS(=O)(=O)NCCc1ccccc1", "product": "CS(=O)(=[OH+])NCCc1ccccc1", "proton_affinity_kj_per_mol": 850.6}
{"substituent": "methoxycarbonyl", "molecule": "COC(=O)CNS(C)(=O)=O", "product": "COC(=O)CNS(C)(=O)=[OH+]", "proton_affinity_kj_per_mol": 852.1}
{"substituent": "hydroxymethyl", "molecule": "CS(=O)(=O)NCCO", "product": "CS(=O)(=[OH+])NCCO", "proton_affinity_kj_per_mol": 860.4}